One bond to hydrogen stretched or pressed: computed positions (Å) and forces (eV/Å, ±0.009); atoms in the order of the SMILES, hydrogens last

molecule,bond,relaxed length (Å),length (Å),"force on H, away from its neighbour (eV/Å)",energy above the relaxed shape (eV)
CC(C)CO/C=C/c1ccccc1,C3–H19,1.087,1.304,-4.009,0.532

**CC(C)CO/C=C/c1ccccc1**

atom x y z Fx Fy Fz
C1 0.701 -0.669 4.218 -0.016 -0.042 0.040
C2 0.739 -1.518 2.954 0.030 -0.113 -0.199
C3 -0.258 -2.666 3.032 0.124 -1.901 -2.791
C4 0.467 -0.636 1.753 -0.007 -0.015 -0.013
O5 0.607 -1.416 0.575 0.011 0.040 -0.031
C6 0.354 -0.790 -0.594 0.010 0.000 -0.001
C7 0.009 0.493 -0.775 -0.009 -0.008 0.001
C8 -0.256 1.082 -2.093 0.021 -0.016 0.005
C9 -0.630 0.318 -3.206 -0.012 0.022 0.001
C10 -0.853 0.919 -4.437 0.007 -0.025 0.002
C11 -0.722 2.296 -4.586 -0.004 0.002 0.026
C12 -0.369 3.068 -3.485 0.002 0.000 0.011
C13 -0.140 2.466 -2.253 -0.015 0.017 -0.027
H14 0.939 -1.272 5.093 -0.011 0.012 -0.006
H15 -0.293 -0.244 4.367 -0.018 0.011 0.002
H16 1.416 0.153 4.170 -0.008 -0.021 -0.013
H17 1.744 -1.930 2.835 0.002 -0.001 0.004
H18 -1.274 -2.276 3.135 0.021 -0.110 -0.164
H19 -0.213 -3.407 1.960 -0.159 2.266 3.303
H20 -0.053 -3.296 3.897 0.024 -0.125 -0.147
H21 1.172 0.200 1.720 0.001 0.005 0.001
H22 -0.549 -0.227 1.801 0.002 -0.007 0.003
H23 0.477 -1.473 -1.423 -0.005 0.004 0.011
H24 -0.054 1.165 0.070 0.001 0.003 0.000
H25 -0.772 -0.749 -3.103 0.000 -0.005 -0.001
H26 -1.145 0.310 -5.282 0.001 0.000 -0.002
H27 -0.906 2.761 -5.543 0.005 0.008 -0.008
H28 -0.273 4.140 -3.582 0.003 0.003 -0.003
H29 0.140 3.073 -1.402 -0.002 -0.004 -0.006